# Computed conformers (isolated molecules, atoms numbered as in the SMILES, hydrogens last, machine-learned potential, ±0.4 kJ/mol)

## C#CC(=O)/C(=C\C=C)C(C)(C)C

conformer: shape | ΔE (kJ/mol)
1: C2-C3-C5-C6 -68°; C5-C6-C7-C8 180°; C3-C5-C9-C10 -171° | 0.00
2: C2-C3-C5-C6 -66°; C5-C6-C7-C8 -43°; C3-C5-C9-C10 71° | 9.86

## NCC(=O)/C=C/C=O

1: H9-N1-C2-C3 59°; N1-C2-C3-O4 0°; C2-C3-C5-C6 0°; C5-C6-C7-O8 -180° | 0.00
2: H9-N1-C2-C3 56°; N1-C2-C3-O4 0°; C2-C3-C5-C6 180°; C5-C6-C7-O8 180° | 1.34
3: H9-N1-C2-C3 29°; N1-C2-C3-O4 -13°; C2-C3-C5-C6 0°; C5-C6-C7-O8 -179° | 3.26
4: H9-N1-C2-C3 -165°; N1-C2-C3-O4 -136°; C2-C3-C5-C6 -179°; C5-C6-C7-O8 -180° | 6.29
5: H9-N1-C2-C3 57°; N1-C2-C3-O4 0°; C2-C3-C5-C6 -179°; C5-C6-C7-O8 0° | 6.38

## NCC(=O)/C=C\C=O

1: H9-N1-C2-C3 59°; N1-C2-C3-O4 0°; C2-C3-C5-C6 180°; C5-C6-C7-O8 179° | 0.00
2: H9-N1-C2-C3 -143°; N1-C2-C3-O4 9°; C2-C3-C5-C6 -169°; C5-C6-C7-O8 -178° | 2.74
3: H9-N1-C2-C3 76°; N1-C2-C3-O4 -143°; C2-C3-C5-C6 -161°; C5-C6-C7-O8 -177° | 5.69
4: H9-N1-C2-C3 77°; N1-C2-C3-O4 -131°; C2-C3-C5-C6 172°; C5-C6-C7-O8 180° | 6.44
5: H9-N1-C2-C3 -66°; N1-C2-C3-O4 -23°; C2-C3-C5-C6 -79°; C5-C6-C7-O8 -2° | 6.71

## O/N=C\[C@H](CF)[C@H](Nc1ncon1)c1ncns1

1: H19-O1-N2-C3 178°; N2-C3-C4-C5 -145°; C3-C4-C5-F6 55°; C3-C4-C7-N8 -63°; C4-C7-N8-C9 150°; hydrogen bond N8-H···O1 2.00 Å | 0.00
2: H19-O1-N2-C3 178°; N2-C3-C4-C5 -161°; C3-C4-C5-F6 -57°; C3-C4-C7-N8 -179°; C4-C7-N8-C9 83° | 1.71
3: H19-O1-N2-C3 -178°; N2-C3-C4-C5 -79°; C3-C4-C5-F6 -66°; C3-C4-C7-N8 -57°; C4-C7-N8-C9 166° | 2.90
4: H19-O1-N2-C3 -177°; N2-C3-C4-C5 -77°; C3-C4-C5-F6 -57°; C3-C4-C7-N8 60°; C4-C7-N8-C9 156° | 7.64
5: H19-O1-N2-C3 180°; N2-C3-C4-C5 -142°; C3-C4-C5-F6 175°; C3-C4-C7-N8 53°; C4-C7-N8-C9 145° | 7.94